Conformers (calculated, isolated molecules, atoms numbered as in the SMILES, hydrogens last, machine-learned potential, ±0.004 eV):

**CN(CB(O)O)C(=O)CCO**

| conformer | shape | relative energy (eV) |
| --- | --- | --- |
| 1 | C1-N2-C3-B4 116°; N2-C3-B4-O5 -125°; C3-B4-O5-H17 -178°; C3-B4-O6-H18 2°; C1-N2-C7-O8 177°; hydrogen bond O6-H···O8 1.80 Å | 0.000 |
| 2 | C1-N2-C3-B4 111°; N2-C3-B4-O5 56°; C3-B4-O5-H17 1°; C3-B4-O6-H18 -177°; C1-N2-C7-O8 -178°; hydrogen bond O5-H···O8 1.81 Å | 0.016 |
| 3 | C1-N2-C3-B4 98°; N2-C3-B4-O5 136°; C3-B4-O5-H17 -178°; C3-B4-O6-H18 171°; C1-N2-C7-O8 4° | 0.255 |

**CN(CBr)C(=O)CC#N**

| conformer | shape | relative energy (eV) |
| --- | --- | --- |
| 1 | C1-N2-C3-Br4 -79°; C1-N2-C5-O6 -7°; N2-C5-C7-C8 64° | 0.000 |
| 2 | C1-N2-C3-Br4 71°; C1-N2-C5-O6 -166°; N2-C5-C7-C8 64° | 0.043 |
| 3 | C1-N2-C3-Br4 71°; C1-N2-C5-O6 -171°; N2-C5-C7-C8 -67° | 0.057 |
| 4 | C1-N2-C3-Br4 78°; C1-N2-C5-O6 10°; N2-C5-C7-C8 -178° | 0.077 |
| 5 | C1-N2-C3-Br4 70°; C1-N2-C5-O6 -167°; N2-C5-C7-C8 178° | 0.113 |

**CN(CBr)C(=O)CC(=O)O**

| conformer | shape | relative energy (eV) |
| --- | --- | --- |
| 1 | C1-N2-C3-Br4 -78°; C1-N2-C5-O6 -8°; N2-C5-C7-C8 178°; C5-C7-C8-O9 -178°; C7-C8-O10-H18 -1°; hydrogen bond O10-H···O6 1.68 Å | 0.000 |
| 2 | C1-N2-C3-Br4 72°; C1-N2-C5-O6 -169°; N2-C5-C7-C8 179°; C5-C7-C8-O9 -180°; C7-C8-O10-H18 -1°; hydrogen bond O10-H···O6 1.68 Å | 0.020 |
| 3 | C1-N2-C3-Br4 82°; C1-N2-C5-O6 9°; N2-C5-C7-C8 -80°; C5-C7-C8-O9 40°; C7-C8-O10-H18 -178° | 0.027 |
| 4 | C1-N2-C3-Br4 -77°; C1-N2-C5-O6 -9°; N2-C5-C7-C8 73°; C5-C7-C8-O9 -93°; C7-C8-O10-H18 -178° | 0.027 |

**CN(CBr)C(=O)CC1CCC1**

| conformer | shape | relative energy (eV) |
| --- | --- | --- |
| 1 | C1-N2-C3-Br4 76°; C1-N2-C5-O6 10°; N2-C5-C7-C8 178°; C5-C7-C8-C9 -70° | 0.000 |
| 2 | C1-N2-C3-Br4 -77°; C1-N2-C5-O6 -10°; N2-C5-C7-C8 -176°; C5-C7-C8-C9 74° | 0.030 |
| 3 | C1-N2-C3-Br4 70°; C1-N2-C5-O6 -167°; N2-C5-C7-C8 176°; C5-C7-C8-C9 -175° | 0.034 |
| 4 | C1-N2-C3-Br4 68°; C1-N2-C5-O6 4°; N2-C5-C7-C8 88°; C5-C7-C8-C9 59° | 0.041 |
| 5 | C1-N2-C3-Br4 -79°; C1-N2-C5-O6 -11°; N2-C5-C7-C8 90°; C5-C7-C8-C9 -51° | 0.051 |